Reaction energies (computed, gas phase, 298.15 K, ±0.02 eV):

reaction: type; ΔH (eV); ΔG (eV); log10 K
- CC#CCC(N)(O)F + hydrogen ([H][H]) ⇌ CC=CCC(N)(O)F: hydrogenation of the C#C bond to C=C; -1.714; -1.290; 21.8